# Bond dissociation enthalpies of NC=CC(=O)O, calculated (isolated molecules, 298.15 K, from a machine-learned potential, ±0.018 eV)

bond: radicals formed | bond dissociation enthalpy (eV)
C-H: NC=[C]C(=O)O + [H] | 5.074
C-C: [CH]=CN + O=[C]O | 4.981
C-N: [NH2] + [CH]=CC(=O)O | 4.874
O-H: NC=CC([O])=O + [H] | 4.808
C-H: N[C]=CC(=O)O + [H] | 4.782
C-O: NC=C[C]=O + [OH] | 4.780
N-H: [NH]C=CC(=O)O + [H] | 4.152